Calculated geometry and vibrations (isolated molecules, Å, at the energy minimum):

CN[C@@H]1CC[C@@](N)(/C=N/[C@]2(N)CC[C@H](N)C[C@H](C(F)F)CC2)C1, C16H31F2N5

54
C16H31F2N5
H 1.2303 2.6571 -1.4733
H 0.3626 2.7850 -0.1024
C 1.3507 0.1914 -1.8932
C 3.4711 -1.3064 -1.7237
H 4.8081 -2.8599 -1.7913
H 3.8528 -1.0407 0.3865
H 0.4979 0.1478 -2.5709
H 1.5434 -1.6754 -0.8226
H 5.2499 -0.8920 -0.6554
H -2.7912 -0.0846 2.4316
C -5.1670 -1.4996 3.1700
H 3.8340 -0.8439 -2.6478
H 3.4351 -3.2156 -0.9999
C 4.1976 -0.6158 -0.5605
H -1.6595 1.6373 -0.4531
H -5.0530 1.6878 -0.0370
N 3.8046 -2.7286 -1.8085
H 5.8802 1.1949 0.6986
C -2.7185 -0.1831 0.2485
H 3.8285 1.2813 -1.5239
F 6.3249 1.1905 -1.2397
C 1.9457 -1.2101 -1.7266
H -5.3019 0.8634 2.1930
C 4.0901 0.9170 -0.5289
H 1.8939 -0.3140 0.8363
C 3.1009 1.4520 0.5125
H 2.9502 2.5191 0.3466
H 2.0745 0.8549 -2.3687
H -1.6425 -1.7221 1.0022
H -3.5998 0.6533 -1.5886
C 0.8202 0.8499 -0.6111
C -5.0587 0.5997 0.0452
H -5.8647 -0.8738 3.7267
F 5.3756 2.8766 -0.2343
N 0.4845 2.2305 -0.9414
H -6.0286 0.2368 -0.2870
C -4.7798 0.2064 1.4945
H -5.4700 -2.5363 3.3009
H -4.6223 -1.7869 1.2496
H 1.6167 -1.8358 -2.5555
C -3.8866 0.0102 -0.7568
H 1.2077 1.1611 1.4476
N -5.2315 -1.1549 1.7589
C -3.2566 0.3999 1.5729
C -1.4971 0.5906 -0.1818
H -2.2072 -2.0071 -0.4706
N -0.3496 0.0564 -0.2160
H -4.1727 -1.3781 3.6198
C 5.4474 1.5167 -0.2505
H 3.5726 1.3651 1.4968
N -2.4717 -1.6144 0.4269
H -3.0308 1.4682 1.6275
C 1.7573 0.7409 0.6003
H -4.1477 -0.9625 -1.1724

Harmonic vibrations (cm^-1): 16, 25, 31, 44, 72, 74, 90, 92, 107, 123, 156, 164, 183, 218, 227, 229, 234, 255, 260, 264, 283, 301, 314, 330, 346, 365, 376, 390, 400, 409, 428, 438, 458, 467, 478, 499, 543, 563, 572, 592, 637, 679, 723, 764, 795, 797, 814, 818, 838, 846, 867, 876, 893, 916, 929, 944, 948, 954, 963, 971, 990, 1008, 1033, 1041, 1044, 1055, 1064, 1078, 1085, 1098, 1106, 1108, 1122, 1130, 1138, 1139, 1141, 1161, 1163, 1174, 1176, 1183, 1215, 1233, 1254, 1267, 1270, 1287, 1287, 1297, 1302, 1315, 1317, 1333, 1339, 1347, 1353, 1356, 1362, 1371, 1379, 1383, 1387, 1393, 1396, 1398, 1407, 1427, 1443, 1456, 1474, 1482, 1485, 1492, 1497, 1502, 1503, 1504, 1514, 1515, 1550, 1652, 1657, 1666, 1715, 2968, 3010, 3015, 3026, 3031, 3033, 3040, 3045, 3047, 3053, 3056, 3062, 3063, 3068, 3071, 3076, 3084, 3091, 3095, 3098, 3101, 3102, 3120, 3124, 3472, 3483, 3490, 3496, 3545, 3571, 3591
Zero-point energy: 302.4 kcal/mol
Entropy at 298.15 K (vibrations below 60 cm^-1 counted as 60): 680.8 J/(mol K)
Rotational constants (GHz): 0.560, 0.094, 0.089

CN[C@@H]1CC[C@@](N)(/C=N\[C@@]2(N)CC[C@H](N)C[C@H](C(F)F)CC2)C1, C16H31F2N5

54
C16H31F2N5
H 1.3113 -0.2483 2.9319
H -3.5222 1.7188 1.7459
C 1.0638 -0.0575 -0.5321
H 3.6836 -0.1158 0.0160
N -2.6652 1.1835 1.7890
F 4.7249 -1.5495 -2.8185
H -2.0181 0.0560 -1.3824
H 4.7039 -1.7594 3.0003
C -2.6155 0.2140 0.6898
H 0.8848 1.9866 0.8509
C -1.6544 -0.9174 1.0542
N 0.1876 1.3460 1.2142
C 2.9545 -1.7151 -1.2464
C -4.0234 -0.3717 0.5152
N -3.9184 2.8089 -1.2055
H 2.4492 -2.1982 2.8765
C 1.4470 -1.4276 -1.1073
N -0.3928 -1.0389 1.1480
H -5.1649 1.4761 0.4460
H -3.9273 1.0264 -2.2070
C -3.7547 1.3607 -1.1824
H -1.6183 1.6123 -0.6597
H 4.8875 -1.2827 -0.4554
H 1.0039 -1.5189 -2.1025
C -4.7873 0.7134 -0.2378
C -2.3761 0.8324 -0.7007
C 2.3422 -1.8006 1.8641
C 3.7187 -1.8933 1.2091
C 0.6376 -0.0292 0.9451
H 1.6341 -2.4629 1.3720
H -3.9541 -1.2750 -0.0954
H -4.4678 -0.6441 1.4724
H 3.9302 -2.9592 1.0437
C 3.4319 -1.1940 -2.5843
H 0.2178 0.3362 -1.0932
H 5.6264 -1.3402 1.7276
H -1.8829 1.8169 1.6935
N 4.6928 -1.2738 2.1125
H -2.1886 -1.8469 1.2699
H -3.4118 3.1315 -3.1963
H 0.9757 -2.2056 -0.5130
C 1.7575 -0.3876 1.9440
H -2.0195 3.2567 -2.1149
H 2.8349 -1.5602 -3.4197
H 2.5569 0.3525 1.8615
F 3.3919 0.1697 -2.6212
H -3.6947 3.1799 -0.2899
C 3.8492 -1.1828 -0.1310
H -5.6519 0.3303 -0.7758
H -3.2412 4.5396 -2.1529
C -3.0931 3.4631 -2.2081
H 0.1825 1.4874 2.2197
H 3.0844 -2.8000 -1.3125
H 1.8773 0.6574 -0.6671

Harmonic vibrations (cm^-1): 23, 30, 51, 63, 71, 86, 91, 113, 129, 145, 159, 171, 181, 205, 210, 226, 244, 249, 271, 288, 296, 298, 317, 343, 362, 367, 393, 397, 415, 419, 435, 446, 458, 467, 505, 539, 572, 593, 610, 613, 624, 686, 708, 738, 783, 798, 808, 834, 840, 848, 862, 868, 883, 886, 918, 929, 937, 947, 968, 974, 980, 993, 998, 1021, 1029, 1037, 1062, 1068, 1079, 1088, 1094, 1108, 1115, 1122, 1126, 1150, 1156, 1158, 1164, 1172, 1176, 1197, 1214, 1241, 1246, 1252, 1261, 1281, 1288, 1298, 1303, 1306, 1312, 1332, 1338, 1344, 1351, 1359, 1370, 1376, 1381, 1387, 1396, 1399, 1408, 1423, 1429, 1440, 1458, 1458, 1484, 1485, 1490, 1491, 1495, 1500, 1502, 1512, 1517, 1526, 1530, 1626, 1650, 1656, 1714, 2952, 2977, 3023, 3024, 3028, 3033, 3034, 3039, 3042, 3046, 3049, 3050, 3059, 3072, 3075, 3087, 3100, 3102, 3111, 3112, 3112, 3116, 3121, 3130, 3462, 3495, 3503, 3508, 3546, 3582, 3597
Zero-point energy: 302.8 kcal/mol
Entropy at 298.15 K (vibrations below 60 cm^-1 counted as 60): 670.5 J/(mol K)
Rotational constants (GHz): 0.418, 0.129, 0.111

C[C@@H](c1ccnc(NS(=O)(=O)c2ccccc2)c1)c1ccccn1, C18H17N3O2S

41
C18H17N3O2S
C 3.2074 -0.1904 -0.0362
S -0.2652 -2.7314 2.1002
C -1.8825 0.1847 -2.0323
H 2.1218 -0.3749 -4.1604
H 1.6748 1.2714 -3.6741
H 0.0375 -1.2198 -3.0198
H 0.0218 0.9618 5.2531
C -1.2893 1.1536 2.1292
C 2.5258 0.1238 -1.2026
N 1.2813 -2.7153 1.5132
H 0.6387 0.3701 -4.7712
O -1.1390 -3.0013 1.0071
H -3.2212 3.1297 -1.0503
H -1.4739 -0.5070 0.7675
C 1.3654 -0.5834 -1.5092
H 0.0720 -2.1686 -0.8156
N 2.7949 -1.1060 0.8452
H 1.9508 -2.7604 2.2723
H 4.1217 0.3283 0.2201
H -3.8570 0.7265 -1.3789
H -1.7337 1.8628 1.4453
C -0.5576 -1.0756 2.6222
C -2.8520 1.0695 -1.5806
C 1.6807 -1.7659 0.5441
H -0.8840 3.8098 -1.5388
C -1.1397 -0.1722 1.7382
O -0.2072 -3.5768 3.2450
C 0.5104 -0.2818 -2.7223
H 0.3005 -1.4082 4.5596
C -0.1342 -0.6811 3.8888
C -1.1943 2.7807 -1.6702
C -0.5951 0.6593 -2.2813
C 1.2908 0.2806 -3.9037
H 2.8967 0.9040 -1.8492
C -0.8668 1.5596 3.3903
C 0.9502 -1.5699 -0.6233
N -0.2532 1.9388 -2.1008
H -2.1138 -0.8605 -2.1873
H -0.9850 2.5911 3.6912
C -0.2963 0.6440 4.2706
C -2.5024 2.4005 -1.3950

Harmonic vibrations (cm^-1): 8, 25, 26, 46, 50, 58, 98, 106, 163, 189, 194, 215, 228, 244, 265, 270, 298, 320, 339, 371, 406, 408, 413, 436, 462, 485, 529, 563, 564, 592, 601, 622, 630, 638, 684, 691, 702, 741, 757, 761, 768, 770, 807, 817, 858, 862, 895, 906, 923, 947, 962, 984, 987, 996, 1004, 1012, 1013, 1014, 1016, 1025, 1044, 1064, 1077, 1099, 1100, 1117, 1128, 1140, 1165, 1176, 1187, 1196, 1211, 1221, 1262, 1268, 1290, 1308, 1317, 1325, 1339, 1345, 1370, 1385, 1410, 1435, 1462, 1468, 1480, 1497, 1506, 1515, 1518, 1527, 1614, 1619, 1630, 1635, 1636, 1655, 3047, 3053, 3123, 3142, 3170, 3180, 3183, 3185, 3196, 3196, 3204, 3210, 3211, 3212, 3218, 3221, 3545
Zero-point energy: 202.7 kcal/mol
Entropy at 298.15 K (vibrations below 60 cm^-1 counted as 60): 614.6 J/(mol K)
Rotational constants (GHz): 0.325, 0.195, 0.161

C[C@@H](c1ccccc1)c1ccco1, C12H12O

25
C12H12O
C -0.7321 0.1913 -1.9145
C -1.2243 0.8810 -3.0715
C -0.3029 1.1475 -1.0518
H -1.6444 0.4508 -3.9630
C 0.9311 -2.9846 1.5028
C 1.7913 -0.8938 0.6729
H -0.5609 2.9752 0.9676
C 0.3204 1.1149 0.3065
C -1.0548 2.1996 -2.8216
H 2.6234 -0.3004 0.3160
H -0.0186 1.9234 2.2855
C 1.9967 -2.2179 1.0473
H -1.1717 -3.0076 1.9353
O -0.4951 2.3857 -1.5941
H 2.9866 -2.6472 0.9842
C 0.5256 -0.3162 0.7477
C -0.3372 -2.4185 1.5814
H 1.0862 -4.0136 1.7949
H -1.5054 1.5549 1.4027
H -1.5302 -0.6698 1.2651
H -1.2681 3.0920 -3.3797
C -0.4928 1.9433 1.3054
H 1.3095 1.5751 0.2222
H -0.6947 -0.8702 -1.7473
C -0.5377 -1.0950 1.2060

Harmonic vibrations (cm^-1): 18, 44, 75, 144, 199, 243, 256, 296, 323, 410, 439, 527, 607, 610, 626, 650, 708, 715, 746, 785, 803, 824, 858, 878, 899, 928, 936, 987, 1005, 1008, 1022, 1029, 1051, 1068, 1084, 1107, 1120, 1168, 1174, 1202, 1219, 1231, 1256, 1313, 1343, 1346, 1377, 1409, 1422, 1488, 1499, 1512, 1535, 1550, 1633, 1634, 1654, 3024, 3047, 3126, 3134, 3171, 3180, 3189, 3197, 3207, 3258, 3270, 3291
Zero-point energy: 130.2 kcal/mol
Entropy at 298.15 K (vibrations below 60 cm^-1 counted as 60): 434.5 J/(mol K)
Rotational constants (GHz): 1.737, 0.495, 0.456

NCc1nc(Cl)c[nH]1, C4H6ClN3

14
C4H6ClN3
H -1.9773 -2.3981 0.4445
N 0.2488 0.5163 0.8829
H -0.3577 -2.4681 0.5392
C -0.0351 0.1182 -0.3794
Cl 2.4381 2.8078 -1.2812
C -1.0365 -0.9526 -0.6570
H -0.7522 -1.4492 -1.5865
C 1.3805 1.6877 -0.5386
H -0.1471 0.0906 1.7028
N -1.1434 -1.8320 0.5074
H 1.5854 2.0301 1.6584
H -2.0124 -0.4940 -0.8206
C 1.1689 1.5354 0.8024
N 0.6400 0.8080 -1.2744

Harmonic vibrations (cm^-1): 70, 159, 205, 254, 311, 320, 436, 548, 612, 662, 690, 722, 740, 871, 972, 994, 1003, 1081, 1100, 1178, 1212, 1259, 1310, 1367, 1414, 1484, 1513, 1543, 1589, 1665, 3041, 3082, 3298, 3514, 3603, 3653
Zero-point energy: 67.9 kcal/mol
Entropy at 298.15 K (vibrations below 60 cm^-1 counted as 60): 361.0 J/(mol K)
Rotational constants (GHz): 6.275, 0.870, 0.778

CN(O)c1cccc(C(F)(F)F)c1Cl, C8H7ClF3NO

21
C8H7ClF3NO
F -2.6422 1.0819 2.1381
F -3.5179 -0.5153 0.9870
N 0.7778 0.6195 -1.8462
Cl -1.8726 1.3091 -0.8060
F -2.6377 -0.9243 2.9013
H 2.2179 1.9435 -1.0456
C 1.2970 -0.9934 -0.0519
C -0.7968 0.1947 -0.0466
C 1.2749 1.9711 -1.5979
H -0.5886 -1.8882 2.6139
O 1.8474 -0.0754 -2.4945
C -2.4953 -0.1991 1.7868
C 0.9276 -1.6480 1.1123
C -0.2964 -1.3809 1.7086
C -1.1626 -0.4588 1.1330
H 2.2417 -1.1997 -0.5287
H 1.4246 2.4649 -2.5533
C 0.4430 -0.0636 -0.6417
H 1.4310 -0.3858 -3.3022
H 0.5299 2.5159 -1.0250
H 1.5973 -2.3681 1.5587

Harmonic vibrations (cm^-1): 56, 62, 95, 150, 159, 187, 203, 251, 281, 297, 308, 320, 362, 396, 432, 466, 515, 523, 554, 604, 622, 665, 712, 747, 770, 821, 834, 939, 954, 1000, 1072, 1085, 1119, 1146, 1161, 1182, 1193, 1203, 1225, 1306, 1314, 1355, 1374, 1448, 1471, 1490, 1503, 1514, 1630, 1639, 3022, 3123, 3163, 3203, 3232, 3235, 3827
Zero-point energy: 90.8 kcal/mol
Entropy at 298.15 K (vibrations below 60 cm^-1 counted as 60): 469.5 J/(mol K)
Rotational constants (GHz): 1.095, 0.441, 0.347